# Computed bond dissociation enthalpies (isolated molecules, 298.15 K, some bonds left out, from a machine-learned potential, ±0.5 kcal/mol)

## OCCN1CCCN1

| bond | radicals formed | bond dissociation enthalpy (kcal/mol) |
| --- | --- | --- |
| C-N | [CH2]CO + C1C[N]NC1 | 65.9 |
| N-H | OCCN1CCC[N]1 + hydrogen atom, [H] | 74.5 |
| C-C | [CH2]O + [CH2]N1CCCN1 | 82.8 |
| C-H | OCCN1[CH]CCN1 + hydrogen atom, [H] | 92.5 |
| C-H | O[CH]CN1CCCN1 + hydrogen atom, [H] | 94.1 |
| C-H | OC[CH]N1CCCN1 + hydrogen atom, [H] | 94.2 |
| C-H | OCCN1CC[CH]N1 + hydrogen atom, [H] | 94.8 |
| C-O | hydroxyl radical, [OH] + [CH2]CN1CCCN1 | 97.3 |
| C-H | OCCN1C[CH]CN1 + hydrogen atom, [H] | 98.7 |
| O-H | [O]CCN1CCCN1 + hydrogen atom, [H] | 107.5 |

## OCCN1CCCNC1

| bond | radicals formed | bond dissociation enthalpy (kcal/mol) |
| --- | --- | --- |
| C-C | [CH2]O + [CH2]N1CCCNC1 | 80.6 |
| C-N | [CH2]CO + C1C[N]CNC1 | 84.0 |
| C-H | OCCN1[CH]NCCC1 + hydrogen atom, [H] | 93.1 |
| C-H | O[CH]CN1CCCNC1 + hydrogen atom, [H] | 93.5 |
| C-H | OC[CH]N1CCCNC1 + hydrogen atom, [H] | 94.1 |
| C-H | OCCN1[CH]CCNC1 + hydrogen atom, [H] | 94.5 |
| C-O | hydroxyl radical, [OH] + [CH2]CN1CCCNC1 | 96.0 |
| N-H | OCCN1CCC[N]C1 + hydrogen atom, [H] | 98.0 |
| C-H | OCCN1C[CH]CNC1 + hydrogen atom, [H] | 100.7 |
| O-H | [O]CCN1CCCNC1 + hydrogen atom, [H] | 105.7 |

## OCCN1CCCOC1

| bond | radicals formed | bond dissociation enthalpy (kcal/mol) |
| --- | --- | --- |
| C-C | [CH2]O + [CH2]N1CCCOC1 | 80.7 |
| C-N | [CH2]CO + C1C[N]COC1 | 84.0 |
| C-H | OC[CH]N1CCCOC1 + hydrogen atom, [H] | 92.4 |
| C-H | OCCN1[CH]OCCC1 + hydrogen atom, [H] | 92.5 |
| C-H | OCCN1[CH]CCOC1 + hydrogen atom, [H] | 93.0 |
| C-H | O[CH]CN1CCCOC1 + hydrogen atom, [H] | 93.4 |
| C-O | hydroxyl radical, [OH] + [CH2]CN1CCCOC1 | 96.1 |
| C-H | OCCN1CC[CH]OC1 + hydrogen atom, [H] | 96.5 |
| C-H | OCCN1C[CH]COC1 + hydrogen atom, [H] | 101.6 |
| O-H | [O]CCN1CCCOC1 + hydrogen atom, [H] | 105.9 |

## OCCNC1Cc2nc(Cl)ccc2C1N(CC=NO)CC(F)(F)F

| bond | radicals formed | bond dissociation enthalpy (kcal/mol) |
| --- | --- | --- |
| N-O | [N]=CCN(CC(F)(F)F)C1c2ccc(Cl)nc2CC1NCCO + hydroxyl radical, [OH] | 64.6 |
| C-N | OCCNC1Cc2nc(Cl)ccc2C1[N]CC(F)(F)F + [CH2]C=NO | 66.6 |
| C-N | OCCNC1[CH]c2ccc(Cl)nc2C1 + ON=CC[N]CC(F)(F)F | 70.3 |
| C-N | OCCNC1Cc2nc(Cl)ccc2C1[N]CC=NO + [CH2]C(F)(F)F | 80.9 |
| C-H | OCCNC1Cc2nc(Cl)ccc2[C]1N(CC=NO)CC(F)(F)F + hydrogen atom, [H] | 82.0 |
| C-N | [NH]CCO + ON=CCN(CC(F)(F)F)C1[CH]Cc2nc(Cl)ccc21 | 82.0 |
| C-H | OCCNC1Cc2nc(Cl)ccc2C1N([CH]C=NO)CC(F)(F)F + hydrogen atom, [H] | 82.1 |
| C-C | [CH2]O + [CH2]NC1Cc2nc(Cl)ccc2C1N(CC=NO)CC(F)(F)F | 83.7 |
| O-H | [O]N=CCN(CC(F)(F)F)C1c2ccc(Cl)nc2CC1NCCO + hydrogen atom, [H] | 87.3 |
| C-N | [CH2]CO + [NH]C1Cc2nc(Cl)ccc2C1N(CC=NO)CC(F)(F)F | 87.4 |
| C-C | [CH2]N(CC=NO)C1c2ccc(Cl)nc2CC1NCCO + F[C](F)F | 89.8 |
| C-H | OCCNC1[CH]c2nc(Cl)ccc2C1N(CC=NO)CC(F)(F)F + hydrogen atom, [H] | 91.0 |
| C-H | OCCN[C]1Cc2nc(Cl)ccc2C1N(CC=NO)CC(F)(F)F + hydrogen atom, [H] | 91.2 |
| C-C | [CH2]N(CC(F)(F)F)C1c2ccc(Cl)nc2CC1NCCO + [CH]=NO | 91.3 |
| C-H | OCCNC1Cc2nc(Cl)ccc2C1N([CH]C(F)(F)F)CC=NO + hydrogen atom, [H] | 93.2 |
| C-H | OC[CH]NC1Cc2nc(Cl)ccc2C1N(CC=NO)CC(F)(F)F + hydrogen atom, [H] | 94.9 |
| C-Cl | OCCNC1Cc2n[c]ccc2C1N(CC=NO)CC(F)(F)F + chlorine atom, [Cl] | 95.9 |
| C-O | hydroxyl radical, [OH] + [CH2]CNC1Cc2nc(Cl)ccc2C1N(CC=NO)CC(F)(F)F | 96.6 |
| N-H | OCC[N]C1Cc2nc(Cl)ccc2C1N(CC=NO)CC(F)(F)F + hydrogen atom, [H] | 96.8 |
| C-H | O[CH]CNC1Cc2nc(Cl)ccc2C1N(CC=NO)CC(F)(F)F + hydrogen atom, [H] | 99.1 |
| C-H | OCCNC1Cc2nc(Cl)ccc2C1N(C[C]=NO)CC(F)(F)F + hydrogen atom, [H] | 107.1 |
| O-H | [O]CCNC1Cc2nc(Cl)ccc2C1N(CC=NO)CC(F)(F)F + hydrogen atom, [H] | 109.2 |
| C-H | OCCNC1Cc2nc(Cl)c[c]c2C1N(CC=NO)CC(F)(F)F + hydrogen atom, [H] | 114.2 |
| C-H | OCCNC1Cc2nc(Cl)[c]cc2C1N(CC=NO)CC(F)(F)F + hydrogen atom, [H] | 117.3 |
| C-F | OCCNC1Cc2nc(Cl)ccc2C1N(CC=NO)C[C](F)F + fluorine atom, [F] | 129.6 |